Distorted molecules: calculated positions (Å), relaxed positions (Å), forces (eV/Å, ±0.009) and work on the way back, half of force times distance (eV); atoms in the order of the SMILES, hydrogens last

C=C(C)COCc1ccc(C#N)cc1:

atom	x (Å)	y (Å)	z (Å)	x0 (Å)	y0 (Å)	z0 (Å)	Fx (eV/Å)	Fy (eV/Å)	Fz (eV/Å)	work (eV)
C1	0.417	-2.273	-1.543	0.417	-2.283	-1.564	-1.437	-0.500	-0.071	0.003
C2	-0.882	-1.921	-1.422	-0.865	-1.940	-1.435	1.230	-1.759	-0.310	0.029
C3	-1.971	-2.950	-1.322	-1.974	-2.938	-1.311	-0.738	1.257	1.610	0.018
C4	-1.268	-0.524	-1.410	-1.269	-0.492	-1.411	-1.206	2.371	-0.843	0.039
O5	-2.008	-0.144	-0.237	-1.991	-0.144	-0.234	0.298	0.130	-0.178	0.002
C6	-1.226	-0.230	0.926	-1.220	-0.270	0.944	0.325	-0.980	0.740	0.027
C7	-0.073	0.761	1.014	-0.073	0.710	1.004	-0.791	-2.504	-0.215	0.065
C8	-0.295	2.048	0.634	-0.280	2.045	0.653	2.349	1.303	0.379	0.019
C9	0.776	2.953	0.687	0.760	2.958	0.710	-0.150	0.089	0.230	0.004
C10	2.052	2.526	1.159	2.026	2.538	1.130	-2.183	1.892	-1.442	0.061
C11	3.102	3.491	1.174	3.108	3.479	1.188	-1.468	-1.885	0.217	0.008
N12	3.968	4.226	1.209	3.979	4.240	1.235	1.881	1.744	0.023	0.023
C13	2.197	1.217	1.469	2.243	1.207	1.484	2.521	-1.869	1.231	0.077
C14	1.178	0.293	1.395	1.192	0.300	1.411	-0.138	-0.108	0.474	0.002
H15	0.674	-3.322	-1.616	0.722	-3.321	-1.612	0.128	0.054	0.061	0.003
H16	1.191	-1.554	-1.654	1.192	-1.531	-1.639	0.506	0.532	0.046	0.007
H17	-2.547	-2.787	-0.371	-2.521	-2.790	-0.379	0.478	-0.125	-0.761	0.009
H18	-2.695	-2.856	-2.103	-2.694	-2.812	-2.120	-0.413	0.230	-0.649	0.010
H19	-1.631	-3.948	-1.314	-1.594	-3.957	-1.337	0.673	-1.060	-0.018	0.017
H20	-1.990	-0.252	-2.239	-1.958	-0.279	-2.229	0.790	-0.546	0.729	0.024
H21	-0.394	0.144	-1.540	-0.388	0.146	-1.524	-0.249	-0.331	0.150	0.000
H22	-0.823	-1.270	1.041	-0.832	-1.288	1.052	-0.159	0.708	-0.087	-0.006
H23	-1.908	-0.082	1.766	-1.913	-0.082	1.763	-0.043	0.125	-0.102	0.000
H24	-1.246	2.335	0.326	-1.260	2.356	0.320	-1.376	0.547	-0.540	0.017
H25	0.618	3.995	0.404	0.605	3.991	0.437	0.158	-0.328	0.085	0.001
H26	3.193	0.883	1.819	3.225	0.890	1.800	-0.675	0.179	-0.282	-0.007
H27	1.363	-0.750	1.723	1.362	-0.737	1.667	-0.310	0.834	-0.478	0.019

Sum of the work: 0.472 eV. Energy above the relaxed shape: 0.470 eV

N#CCC1=CCC[C@H]1Br:

atom	x (Å)	y (Å)	z (Å)	x0 (Å)	y0 (Å)	z0 (Å)	Fx (eV/Å)	Fy (eV/Å)	Fz (eV/Å)	work (eV)
N1	-1.266	-3.635	0.376	-1.258	-3.627	0.399	-0.203	-1.012	0.858	0.005
C2	-1.072	-2.690	-0.241	-1.051	-2.699	-0.258	0.121	1.108	-1.307	0.007
C3	-0.821	-1.529	-1.097	-0.786	-1.507	-1.062	2.175	1.060	0.865	0.065
C4	-0.230	-0.351	-0.261	-0.234	-0.378	-0.247	-0.311	-1.822	1.056	0.033
C5	0.117	-0.386	1.056	0.091	-0.370	1.048	-0.659	1.002	-1.311	0.022
C6	0.689	0.957	1.469	0.717	0.931	1.460	2.038	-1.027	0.022	0.042
C7	0.403	1.889	0.299	0.373	1.860	0.287	-2.718	-1.113	-0.073	0.057
C8	0.111	0.930	-0.885	0.121	0.922	-0.891	0.351	0.706	-0.304	0.000
Br9	1.751	0.665	-2.002	1.757	0.668	-1.982	-0.029	0.022	0.046	0.000
H10	-0.050	-1.766	-1.874	-0.078	-1.768	-1.851	-0.790	-0.043	0.537	0.017
H11	-1.704	-1.165	-1.570	-1.712	-1.208	-1.554	-0.765	-0.078	-0.416	0.001
H12	-0.035	-1.224	1.721	-0.035	-1.214	1.712	0.090	-0.021	-0.025	0.000
H13	1.808	0.815	1.579	1.797	0.805	1.571	-1.021	0.194	-0.019	0.005
H14	0.345	1.307	2.431	0.337	1.305	2.409	-0.265	0.156	0.168	-0.001
H15	-0.595	2.369	0.513	-0.568	2.372	0.499	1.043	-0.087	-0.276	0.016
H16	1.141	2.603	0.075	1.129	2.610	0.074	0.790	0.896	-0.151	-0.002
H17	-0.601	1.285	-1.637	-0.599	1.292	-1.615	0.155	0.056	0.332	0.004

Sum of the work: 0.272 eV. Energy above the relaxed shape: 0.280 eV

CN(C)CCc1ccccc1:

atom	x (Å)	y (Å)	z (Å)	x0 (Å)	y0 (Å)	z0 (Å)	Fx (eV/Å)	Fy (eV/Å)	Fz (eV/Å)	work (eV)
C1	2.545	-0.560	1.811	2.532	-0.564	1.821	-1.024	-0.214	0.222	0.008
N2	1.150	-0.128	2.170	1.179	-0.160	2.159	1.665	-1.461	-0.361	0.050
C3	1.234	0.947	3.099	1.222	0.939	3.107	0.074	0.708	0.352	-0.002
C4	0.403	0.235	1.002	0.427	0.237	0.978	1.102	-0.174	-1.058	0.026
C5	0.115	-0.920	0.049	0.127	-0.927	0.038	0.840	-0.479	-1.419	0.015
C6	-0.779	-0.488	-1.132	-0.763	-0.492	-1.094	1.654	0.206	1.741	0.046
C7	-2.142	-0.521	-0.981	-2.150	-0.570	-0.982	-1.209	-0.479	-0.848	0.017
C8	-2.977	-0.127	-2.050	-2.975	-0.137	-2.016	0.736	-0.497	2.142	0.040
C9	-2.421	0.390	-3.173	-2.419	0.385	-3.178	-0.439	0.472	-1.746	0.003
C10	-1.059	0.467	-3.315	-1.036	0.471	-3.300	1.667	-0.518	2.233	0.035
C11	-0.188	0.067	-2.260	-0.218	0.035	-2.265	-3.232	-0.201	-0.999	0.054
H12	2.502	-1.458	1.171	2.522	-1.442	1.180	0.035	0.515	0.233	0.006
H13	3.070	-0.847	2.732	3.070	-0.819	2.731	-0.139	0.249	-0.301	0.004
H14	3.092	0.250	1.290	3.085	0.238	1.305	-0.109	-0.231	0.155	0.003
H15	1.739	0.620	4.007	1.755	0.626	4.004	0.109	0.076	-0.076	0.001
H16	1.743	1.841	2.687	1.730	1.826	2.696	0.085	-0.166	0.099	0.001
H17	0.241	1.262	3.380	0.209	1.223	3.388	-0.406	0.098	0.124	0.005
H18	0.935	1.019	0.429	0.953	1.031	0.418	-0.094	0.079	0.002	0.000
H19	-0.511	0.645	1.319	-0.521	0.662	1.314	-1.304	0.584	0.404	0.010
H20	-0.347	-1.739	0.593	-0.352	-1.720	0.615	-0.084	-0.079	0.091	0.000
H21	1.076	-1.327	-0.413	1.052	-1.333	-0.370	-1.110	0.521	0.733	0.028
H22	-2.565	-0.992	-0.096	-2.587	-0.980	-0.081	0.008	0.253	-0.111	0.001
H23	-4.022	-0.221	-1.923	-4.048	-0.213	-1.916	-0.945	-0.003	-0.062	0.012
H24	-3.059	0.706	-3.999	-3.057	0.717	-3.984	0.153	-0.068	0.205	0.001
H25	-0.573	0.841	-4.154	-0.595	0.872	-4.203	0.306	0.669	-1.583	0.046
H26	0.843	0.091	-2.374	0.859	0.097	-2.367	1.660	0.141	-0.170	0.013

Sum of the work: 0.421 eV. Energy above the relaxed shape: 0.418 eV